# Calculated tautomeric equilibria (gas phase, 298.15 K, ±0.5 kcal/mol)

tautomer A	tautomer B	ΔH (A to B) (kcal/mol)	ΔG (A to B) (kcal/mol)	B at equilibrium (%)
OC=CC=C1C=CCC(O)=C1	O=CCCc1cccc(O)c1	-28.0	-27.6	>99
O=CCC=C1C=CCC(=O)C1	O=CCCc1cccc(O)c1	-21.9	-20.8	>99
O=CCCC1=CC(=O)CC=C1	O=CCCc1cccc(O)c1	-17.2	-16.1	>99
OC=CCc1cccc(O)c1	O=CCCc1cccc(O)c1	-8.7	-8.8	>99
O=CC=CC1=CCC=C(S)C1	O=CCCc1cccc(S)c1	-24.6	-24.4	>99
O=CCC=C1C=CCC(=S)C1	O=CCCc1cccc(S)c1	-30.9	-30.9	>99
O=CC=CC1=CCCC(=S)C1	O=CCCc1cccc(S)c1	-25.9	-26.1	>99
OC=CCC1=CC(=S)CC=C1	O=CCCc1cccc(S)c1	-32.2	-32.0	>99